Vibrations, computed (gas phase, harmonic):

c1n[nH]cc1CS[C@H]1CCC[C@H]2CCCN[C@@H]2C1, C14H23N3S

Frequencies (harmonic, cm-1): 23, 42, 62, 70, 90, 123, 132, 181, 196, 241, 269, 284, 297, 314, 331, 350, 391, 401, 416, 449, 474, 505, 530, 560, 616, 629, 688, 701, 755, 781, 795, 817, 818, 833, 849, 861, 877, 889, 896, 900, 934, 940, 949, 994, 1013, 1015, 1028, 1051, 1063, 1080, 1103, 1113, 1131, 1146, 1156, 1156, 1161, 1176, 1191, 1202, 1229, 1239, 1249, 1257, 1273, 1281, 1295, 1300, 1324, 1330, 1332, 1338, 1363, 1372, 1378, 1381, 1383, 1386, 1393, 1398, 1408, 1425, 1426, 1466, 1478, 1485, 1491, 1492, 1496, 1501, 1505, 1509, 1516, 1614, 2888, 2932, 3005, 3010, 3014, 3017, 3019, 3034, 3036, 3046, 3052, 3057, 3064, 3066, 3077, 3081, 3086, 3094, 3101, 3249, 3264, 3511, 3686
Zero-point energy: 955 kJ/mol
Entropy at 298.15 K (vibrations below 60 cm^-1 counted as 60): 542.9 J/(mol K)
Rotational constants (GHz): 0.511, 0.305, 0.208

c1n[nH]cc1NC[C@H]1CC[C@H]2CCCC[C@H]2C1, C14H23N3

Frequencies (harmonic, cm-1): 30, 38, 49, 84, 113, 137, 166, 175, 203, 256, 308, 315, 342, 354, 385, 397, 445, 454, 466, 486, 549, 589, 624, 627, 661, 690, 749, 756, 777, 801, 822, 844, 866, 876, 895, 909, 938, 944, 962, 966, 1004, 1017, 1028, 1046, 1061, 1071, 1081, 1100, 1119, 1121, 1133, 1142, 1155, 1161, 1173, 1179, 1218, 1232, 1257, 1265, 1278, 1289, 1303, 1313, 1314, 1328, 1340, 1350, 1355, 1359, 1369, 1372, 1383, 1386, 1390, 1401, 1405, 1411, 1419, 1431, 1484, 1485, 1488, 1492, 1496, 1498, 1507, 1516, 1518, 1534, 1640, 2950, 2987, 2999, 3002, 3007, 3013, 3017, 3019, 3020, 3023, 3036, 3038, 3059, 3060, 3061, 3073, 3077, 3083, 3089, 3249, 3278, 3554, 3697
Zero-point energy: 950 kJ/mol
Entropy at 298.15 K (vibrations below 60 cm^-1 counted as 60): 519.5 J/(mol K)
Rotational constants (GHz): 1.521, 0.164, 0.157

c1n[nH]cc1O[C@H]1CC[C@H]2CCCC[C@@H]2C1, C13H20N2O

Frequencies (harmonic, cm-1): 28, 53, 68, 112, 154, 174, 218, 279, 305, 333, 342, 345, 372, 432, 440, 452, 457, 490, 504, 545, 635, 668, 694, 747, 760, 774, 823, 849, 850, 860, 870, 889, 920, 937, 944, 966, 996, 1003, 1016, 1039, 1057, 1072, 1075, 1084, 1098, 1120, 1146, 1158, 1166, 1178, 1182, 1212, 1242, 1254, 1269, 1288, 1298, 1309, 1328, 1330, 1347, 1360, 1370, 1377, 1382, 1383, 1389, 1396, 1396, 1404, 1408, 1412, 1434, 1475, 1485, 1487, 1491, 1494, 1498, 1506, 1512, 1629, 2963, 2997, 3006, 3009, 3011, 3018, 3022, 3022, 3032, 3037, 3059, 3061, 3073, 3076, 3077, 3079, 3093, 3265, 3280, 3700
Zero-point energy: 842 kJ/mol
Entropy at 298.15 K (vibrations below 60 cm^-1 counted as 60): 484.1 J/(mol K)
Rotational constants (GHz): 1.050, 0.293, 0.263

c1n[nH]cc1O[C@H]1CC[C@@H]2CCCC[C@@H]2C1, C13H20N2O

Frequencies (harmonic, cm-1): 40, 49, 66, 145, 152, 179, 248, 268, 274, 319, 324, 349, 368, 412, 448, 454, 456, 508, 538, 604, 636, 658, 694, 740, 747, 760, 812, 831, 850, 865, 871, 891, 914, 937, 948, 978, 995, 1015, 1025, 1036, 1061, 1063, 1071, 1086, 1104, 1110, 1134, 1143, 1158, 1170, 1185, 1238, 1255, 1258, 1272, 1280, 1295, 1318, 1328, 1335, 1342, 1347, 1354, 1370, 1378, 1387, 1390, 1397, 1401, 1410, 1414, 1417, 1438, 1486, 1490, 1491, 1496, 1502, 1509, 1512, 1513, 1629, 2997, 3004, 3007, 3016, 3021, 3022, 3028, 3032, 3036, 3037, 3063, 3064, 3074, 3075, 3082, 3082, 3095, 3266, 3277, 3698
Zero-point energy: 843 kJ/mol
Entropy at 298.15 K (vibrations below 60 cm^-1 counted as 60): 482.4 J/(mol K)
Rotational constants (GHz): 1.320, 0.266, 0.236